Calculated positions (Å), relaxed molecules. Atoms in the order of the SMILES, hydrogens last

{"atoms": ["C", "C", "C", "O", "C", "C", "C", "O", "Si", "C", "C", "C", "H", "H", "H", "H", "H", "H", "H", "H", "H", "H", "H", "H", "H", "H"],
 "positions": [[-2.711, -3.997, 1.636], [-2.061, -3.01, 1.396], [-1.243, -1.835, 1.133], [-1.684, -0.888, 0.514], [0.166, -1.876, 1.664], [0.876, -0.557, 1.41], [1.019, -0.309, -0.088], [1.479, -1.203, -0.785], [0.489, 1.321, -0.956], [-0.635, 0.821, -2.35], [2.055, 2.101, -1.607], [-0.372, 2.451, 0.252], [-3.3, -4.858, 1.836], [0.131, -2.137, 2.723], [0.685, -2.691, 1.154], [0.34, 0.264, 1.885], [1.882, -0.595, 1.831], [-0.896, 1.679, -2.97], [-0.142, 0.08, -2.979], [-1.554, 0.382, -1.961], [2.729, 2.385, -0.798], [2.583, 1.405, -2.258], [1.828, 3.0, -2.183], [-0.694, 3.368, -0.243], [0.284, 2.736, 1.077], [-1.254, 1.963, 0.667]]}

SMILES: C#CC(=O)CCC(=O)[Si](C)(C)C

{"atoms": ["C", "C", "C", "C", "C", "N", "C", "O", "C", "H", "H", "H", "H", "H", "H", "H"],
 "positions": [[1.679, -0.718, -2.187], [0.717, -1.148, -1.366], [0.096, -0.37, -0.29], [0.5, 0.976, -0.005], [-0.116, 1.64, 0.999], [-1.102, 1.048, 1.732], [-1.564, -0.25, 1.534], [-2.454, -0.704, 2.237], [-0.893, -0.945, 0.455], [2.075, -1.363, -2.956], [2.095, 0.277, -2.119], [0.339, -2.157, -1.484], [1.275, 1.467, -0.569], [0.131, 2.654, 1.271], [-1.556, 1.551, 2.476], [-1.221, -1.957, 0.267]]}

SMILES: C=Cc1cc[nH]c(=O)c1

{"atoms": ["C", "C", "C", "C", "C", "C", "C", "N", "O", "C", "O", "O", "H", "H", "H", "H", "H", "H", "H", "H", "H", "H", "H", "H", "H", "H", "H"],
 "positions": [[1.343, -2.019, 0.488], [0.513, -0.786, 0.853], [-0.814, -1.243, 1.455], [1.293, 0.018, 1.893], [0.307, 0.098, -0.411], [-0.589, 1.306, -0.171], [-0.658, 2.195, -1.399], [-1.621, 3.158, -1.354], [0.113, 2.091, -2.332], [-0.285, -0.698, -1.552], [-1.467, -0.867, -1.733], [0.648, -1.23, -2.36], [0.8, -2.688, -0.178], [2.274, -1.738, -0.004], [1.586, -2.574, 1.394], [-0.621, -1.927, 2.282], [-1.388, -0.404, 1.85], [-1.43, -1.759, 0.72], [1.511, -0.612, 2.756], [2.241, 0.371, 1.485], [0.732, 0.881, 2.252], [1.287, 0.441, -0.741], [-1.597, 0.986, 0.091], [-0.206, 1.91, 0.651], [-1.769, 3.694, -2.189], [-2.372, 3.09, -0.695], [0.166, -1.699, -3.053]]}

SMILES: CC(C)(C)[C@H](CC(N)=O)C(=O)O